Bond strengths of C=Cc1ccco1 (computed, gas phase, 298.15 K, machine-learned potential, ±1.8 kJ/mol):

| bond | radicals formed | bond dissociation enthalpy (kJ/mol) |
| --- | --- | --- |
| C-C | [CH]=C + [c]1ccco1 | 527.8 |
| C-H | C=Cc1[c]cco1 + [H] | 502.0 |
| C-H | C=Cc1c[c]co1 + [H] | 501.8 |
| C-H | C=Cc1cc[c]o1 + [H] | 501.1 |
| C-H | [CH]=Cc1ccco1 + [H] | 472.2 |
| C-H | C=[C]c1ccco1 + [H] | 438.2 |